**Weakest bonds, calculated (gas phase, 298.15 K, machine-learned potential, ±2 kJ/mol)**

| molecule | weakest bond | bond dissociation enthalpy (kJ/mol) |
| --- | --- | --- |
| N#CCOC(=O)CC(=O)OO | O-O | 193.9 |